# Geometry, computed (isolated molecules, Å, at the energy minimum)

## CC(C)(C)CC(=O)O/N=C/[Si](C)(C)C, C10H21NO2Si

35
CC(C)(C)CC(=O)O/N=C/[Si](C)(C)C
H -0.88 -2.64 2.60
H 2.03 4.74 -1.39
H 1.08 3.04 1.80
H -0.50 -5.90 -0.22
C -0.17 -4.94 -0.63
H 0.92 -4.90 -0.55
H -3.12 -3.56 -0.92
N 0.28 -1.11 0.19
H -1.32 3.81 -0.07
H 0.67 4.15 -2.34
C 1.19 3.82 1.05
H -0.58 -1.69 -1.58
C -0.43 -3.49 2.08
H 1.42 1.90 -1.82
C 1.64 2.14 -0.78
O 0.62 0.04 -0.60
H -0.44 -4.92 -1.68
C 1.43 0.92 0.07
H -3.29 -2.78 0.65
C 0.98 4.46 -1.35
C -0.71 2.94 -0.32
H 0.57 4.67 1.35
Si -0.96 -3.53 0.30
C 0.77 3.34 -0.33
H 2.23 4.14 1.05
H -0.90 2.17 0.42
H 0.41 5.34 -1.06
H -0.73 -4.41 2.59
C -2.81 -3.61 0.13
C -0.38 -1.93 -0.53
H -3.20 -4.54 0.55
H 0.65 -3.38 2.16
H 2.69 2.42 -0.70
O 1.87 0.73 1.17
H -1.02 2.57 -1.29

Rotational constants (GHz): 1.392, 0.216, 0.210

## CC(C)(C)CC(=O)O/N=C\c1ccc(N)cc1, C13H18N2O2

35
CC(C)(C)CC(=O)O/N=C\c1ccc(N)cc1
H 0.08 -2.95 -1.87
H -1.49 4.49 -0.75
H -4.66 1.89 2.71
H 3.09 -1.61 0.87
O 1.30 0.76 -0.21
H -0.63 0.60 0.81
C 0.36 2.68 -0.81
C -1.77 3.63 -0.15
C 1.34 -3.68 0.41
C 2.39 -0.07 -0.37
C -2.49 1.45 1.38
H 0.66 -1.29 -2.00
C -0.88 2.55 -0.06
H 1.04 -4.55 -0.19
H 3.68 -3.25 -0.91
N 1.41 1.95 -0.95
C -3.36 2.54 1.30
C 2.15 -1.34 0.39
O 3.34 0.19 -1.04
N -4.60 2.51 1.93
C 1.69 -2.50 -0.51
H 1.40 -1.16 1.17
C -2.98 3.64 0.51
H -3.65 4.49 0.42
H 0.46 3.60 -1.38
H -0.36 -1.77 -0.64
H -5.00 3.41 2.11
C 2.80 -2.92 -1.47
H 2.46 -3.74 -2.10
H 2.20 -3.97 1.01
H -2.77 0.59 1.98
H 3.10 -2.09 -2.11
C -1.28 1.45 0.72
H 0.52 -3.43 1.08
C 0.44 -2.10 -1.30

Rotational constants (GHz): 0.876, 0.218, 0.185

## CC(C)/C=N/OC(=O)CCCl, C7H12ClNO2

23
CC(C)/C=N/OC(=O)CCCl
C -2.80 2.87 1.35
C 1.16 -2.34 -1.99
O -0.38 3.66 0.36
H 1.12 -3.42 -2.03
Cl -4.29 2.09 1.93
H 0.35 -1.94 -2.60
H 0.09 -2.16 -0.13
H 2.10 -2.12 1.35
H -2.25 1.21 0.08
H -3.08 3.55 0.55
H 3.15 -2.14 -0.07
H -1.57 1.12 1.67
C 2.18 -2.45 0.31
C -0.57 2.48 0.37
C 1.12 -0.37 -0.50
H 2.01 0.15 -0.85
N 0.13 0.29 -0.04
H 2.11 -2.02 -2.43
H -2.40 3.45 2.17
H 2.14 -3.53 0.28
C 1.06 -1.86 -0.54
O 0.43 1.68 -0.10
C -1.82 1.82 0.87

Rotational constants (GHz): 1.570, 0.330, 0.291

## CC(C)/C=N/OC(=O)COC(F)(F)F, C7H10F3NO3

24
CC(C)/C=N/OC(=O)COC(F)(F)F
H 1.81 -3.53 -0.84
H 0.73 -1.30 -1.85
C -1.11 4.32 1.00
H -0.14 -2.06 1.01
H 2.25 -2.64 0.62
C 0.17 -2.40 0.02
C 1.46 -3.22 0.14
C 0.43 -1.19 -0.81
H 1.28 -4.11 0.74
H -0.84 1.88 0.85
F -0.95 5.61 1.21
C 0.50 2.22 -0.81
O 0.10 3.74 1.01
H -1.13 -4.12 -0.01
N 0.30 -0.03 -0.30
C -0.94 -3.23 -0.61
F -1.77 4.13 -0.14
H -1.87 -2.66 -0.68
F -1.90 3.83 1.98
H 0.86 1.88 1.27
C 0.11 2.36 0.65
O 0.60 0.95 -1.29
O 0.72 3.13 -1.55
H -0.67 -3.55 -1.61

Rotational constants (GHz): 1.496, 0.251, 0.235